## Geometry, calculated (gas phase, Å, at the energy minimum)

16
C6H6F2O2
C -0.689 0.604 -0.675
O 1.692 1.180 -0.273
C -0.695 -2.354 1.550
H 2.562 2.758 -1.169
C 1.587 2.286 -1.160
C 0.562 0.492 -0.151
H -1.040 1.351 -1.362
F -2.005 -2.681 1.657
H 0.834 2.990 -0.804
F -0.061 -3.420 0.986
C -1.429 -0.485 -0.103
C -0.571 -1.149 0.701
H -0.280 -2.224 2.548
H 1.327 1.946 -2.163
H -2.460 -0.738 -0.268
O 0.666 -0.556 0.686
SMILES: COc1ccc(C(F)F)o1

16
C6H6N2O2
C 0.699 -0.146 0.028
H -2.212 -0.903 1.301
C 0.015 -0.908 0.917
H 2.784 -0.677 1.469
C 2.838 -0.891 0.401
H -3.478 1.111 -0.494
N -2.187 2.074 -1.723
O -0.120 0.680 -0.661
H 0.420 -1.644 1.586
H 3.839 -0.702 0.035
C -1.363 -0.517 0.766
O 1.978 -0.023 -0.322
C -2.449 1.211 -0.787
C -1.389 0.440 -0.196
H 2.565 -1.932 0.223
N -1.941 2.827 -2.542
SMILES: COc1ccc(C=[N+]=[N-])o1

18
C6H9NO2
O -0.900 2.073 0.337
H 0.765 -2.157 2.079
C -0.916 0.079 -1.144
C -0.266 -1.185 -0.907
H -1.507 0.371 -1.991
C 1.208 -2.014 1.093
H 3.023 -1.411 0.389
H 2.606 -0.707 1.785
H -0.271 -2.048 -1.549
H -1.859 3.767 -0.173
H 1.205 -2.985 0.598
H -2.666 2.278 -0.723
O 0.147 0.157 0.828
H -1.201 2.857 -1.555
C -1.707 2.779 -0.592
C 0.360 -1.095 0.289
C -0.615 0.830 -0.053
N 2.594 -1.588 1.289
SMILES: COc1ccc(CN)o1

13
C5H5ClO2
H 0.308 2.465 -0.016
H 0.653 1.792 1.598
C 0.801 -0.306 -0.307
H -0.720 2.905 1.370
H 1.506 -2.234 -1.267
H 1.671 0.318 -0.238
C -0.574 -2.009 -0.715
C -0.135 2.114 0.916
O -1.040 1.048 0.665
Cl -1.408 -3.425 -1.121
C -0.460 -0.006 0.097
O -1.320 -1.022 -0.137
C 0.717 -1.640 -0.845
SMILES: COc1ccc(Cl)o1

19
C7H8O4
O -0.419 1.500 0.938
H -0.115 3.822 2.095
O 0.108 -0.665 0.879
O 0.644 -2.818 0.575
C 0.401 -1.644 -0.009
C 0.951 -3.845 -0.358
C 0.375 -1.190 -1.283
H 0.114 -4.003 -1.039
H -0.092 0.921 -1.981
C 0.030 0.213 -1.188
O -0.684 2.919 -0.801
C -0.113 0.449 0.133
H -1.806 3.345 2.078
C -0.989 3.706 1.458
H 1.843 -3.585 -0.929
C -0.693 2.712 0.379
H -1.249 4.656 1.005
H 0.565 -1.752 -2.178
H 1.131 -4.740 0.226
SMILES: COc1ccc(OC(C)=O)o1

14
C5H6O2S
H 0.226 1.281 1.377
H 0.149 -3.999 0.184
H -0.323 2.687 -0.678
H 0.614 2.700 -2.193
C 0.480 2.206 -1.238
O -0.377 -1.159 -0.727
C -0.315 -0.909 1.497
C -0.004 0.352 0.890
S -1.036 -3.451 0.493
H 1.404 2.248 -0.662
C -0.528 -1.795 0.493
H -0.373 -1.134 2.547
C -0.057 0.114 -0.449
O 0.140 0.858 -1.534
SMILES: COc1ccc(S)o1